A distorted molecule, calculated positions (Å), displacements from the relaxed shape (Å), forces (meV/Å, ±9) and work on the way back, half of force times distance (meV). Atoms in the order of the SMILES, hydrogens last

CC[C@@H](Cl)CCOC

Positions:
C1 -1.944 2.256 1.386
C2 -1.863 0.805 0.873
C3 -0.486 0.329 0.563
Cl4 0.521 0.309 2.129
C5 -0.454 -1.035 -0.065
C6 0.944 -1.461 -0.535
O7 1.363 -0.565 -1.498
C8 2.688 -0.844 -1.933
H9 -1.460 2.962 0.687
H10 -1.412 2.321 2.386
H11 -2.997 2.570 1.529
H12 -2.405 0.775 -0.053
H13 -2.330 0.105 1.580
H14 0.019 1.024 -0.088
H15 -1.085 -0.987 -0.898
H16 -0.825 -1.793 0.647
H17 1.646 -1.483 0.337
H18 0.910 -2.469 -0.964
H19 3.421 -0.811 -1.109
H20 2.727 -1.846 -2.376
H21 2.945 -0.101 -2.639

Displacements:
C1 -0.001 0.021 -0.030
C2 0.004 -0.011 -0.003
C3 -0.029 -0.016 -0.013
Cl4 0.007 -0.015 0.031
C5 -0.028 0.000 -0.011
C6 -0.003 0.005 -0.021
O7 -0.029 -0.018 -0.008
C8 -0.003 0.012 0.004
H9 0.017 0.025 -0.037
H10 0.019 0.005 0.013
H11 -0.018 0.031 -0.028
H12 0.019 0.025 0.010
H13 0.002 -0.010 0.008
H14 -0.037 -0.032 -0.018
H15 0.006 0.030 0.022
H16 -0.005 -0.028 -0.008
H17 -0.001 0.003 0.008
H18 0.009 0.005 -0.022
H19 0.012 0.012 0.003
H20 0.001 0.005 0.016
H21 -0.020 0.012 0.041

Forces:
C1 415 -90 1089
C2 -417 731 716
C3 854 -53 764
Cl4 -403 27 -720
C5 1480 -829 1416
C6 -368 -425 1197
O7 868 685 -570
C8 -399 -732 923
H9 -207 -383 305
H10 -649 96 -1173
H11 612 -207 -86
H12 -426 -259 -541
H13 -21 225 -157
H14 300 303 -59
H15 -1074 -118 -1366
H16 8 315 -307
H17 -423 34 -557
H18 -82 -108 104
H19 -368 20 -66
H20 62 117 -85
H21 237 651 -825

Work:
C1 17
C2 6
C3 17
Cl4 13
C5 29
C6 13
O7 16
C8 2
H9 12
H10 14
H11 8
H12 10
H13 2
H14 10
H15 20
H16 3
H17 2
H18 2
H19 2
H20 0
H21 15

Sum of the work: 213 meV. Energy above the relaxed shape: 214 meV